Calculated tautomers (isolated molecules, 298.15 K, machine-learned potential, ±0.5 kcal/mol)

| tautomer A | tautomer B | ΔH (A to B) (kcal/mol) | ΔG (A to B) (kcal/mol) |
| --- | --- | --- | --- |
| C#CC(O)C=C(O)CC#N | C#CC(O)CC(=O)CC#N | -8.0 | -8.0 |
| C#CC(O)CC(O)=CC#N | C#CC(O)CC(=O)CC#N | -2.8 | -3.4 |
| C#CCC(O)=CC(O)CC#C | C#CCC(=O)CC(O)CC#C | -7.8 | -7.8 |
| C#CC=C(O)CC(O)CC#C | C#CCC(=O)CC(O)CC#C | -3.6 | -3.5 |